**Calculated bond lengths and angles (gas phase, atoms numbered as in the SMILES, hydrogens last)**

**c1[nH]cc2c1CC[C@H]1CCCCCC[C@@H]1S2**

bond: length (Å)
C1:N2: 1.373
N2:C3: 1.367
C3:C4: 1.377
C4:C5: 1.425
C5-C6: 1.490
C6-C7: 1.532
C7-C8: 1.536
C8-C9: 1.544
C9-C10: 1.526
C10-C11: 1.530
C11-C12: 1.533
C12-C13: 1.538
C13-C14: 1.535
C14-C15: 1.538
C15-S16: 1.835
C5:C1: 1.373
C15-C8: 1.538
S16-C4: 1.743

angle: value (degrees)
N2-C1-C5: 108.2
C1-N2-C3: 109.8
N2-C3-C4: 107.4
C3-C4-C5: 107.9
C3-C4-S16: 126.5
C5-C4-S16: 125.5
C4-C5-C6: 124.9
C4-C5-C1: 106.6
C6-C5-C1: 128.5
C5-C6-C7: 114.2
C6-C7-C8: 117.9
C7-C8-C9: 108.2
C7-C8-C15: 115.4
C9-C8-C15: 111.5

**O=C(O)[C@H]1C=CCC[C@H]1C(F)(F)F**

bond: length (Å)
O1=C2: 1.202
C2-O3: 1.346
C2-C4: 1.522
C4-C5: 1.506
C5=C6: 1.333
C6-C7: 1.499
C7-C8: 1.525
C8-C9: 1.525
C9-C10: 1.510
C10-F11: 1.339
C10-F12: 1.339
C10-F13: 1.339
C9-C4: 1.539

angle: value (degrees)
O1-C2-O3: 122.9
O1-C2-C4: 125.4
O3-C2-C4: 111.6
C2-C4-C5: 109.5
C2-C4-C9: 112.6
C5-C4-C9: 109.2
C4-C5-C6: 123.4
C5-C6-C7: 124.1
C6-C7-C8: 112.4
C7-C8-C9: 109.5
C8-C9-C10: 112.0
C8-C9-C4: 111.2
C10-C9-C4: 112.9
C9-C10-F11: 112.6

**O=C(O)[C@H]1C=CCC[C@@H]1C(F)(F)F**

bond: length (Å)
O1=C2: 1.201
C2-O3: 1.347
C2-C4: 1.517
C4-C5: 1.511
C5=C6: 1.332
C6-C7: 1.499
C7-C8: 1.521
C8-C9: 1.526
C9-C10: 1.511
C10-F11: 1.342
C10-F12: 1.338
C10-F13: 1.339
C9-C4: 1.529

angle: value (degrees)
O1-C2-O3: 123.1
O1-C2-C4: 125.7
O3-C2-C4: 111.1
C2-C4-C5: 106.6
C2-C4-C9: 110.9
C5-C4-C9: 112.2
C4-C5-C6: 123.8
C5-C6-C7: 123.1
C6-C7-C8: 110.8
C7-C8-C9: 110.3
C8-C9-C10: 110.4
C8-C9-C4: 111.8
C10-C9-C4: 110.4
C9-C10-F11: 112.0

**CN(C)C/C=C\c1cccc(N)c1**

bond: length (Å)
C1-N2: 1.451
N2-C3: 1.451
N2-C4: 1.463
C4-C5: 1.501
C5=C6: 1.341
C6-C7: 1.470
C7:C8: 1.399
C8:C9: 1.388
C9:C10: 1.389
C10:C11: 1.395
C11-N12: 1.399
C11:C13: 1.395
C13:C7: 1.396

angle: value (degrees)
C1-N2-C3: 110.3
C1-N2-C4: 111.1
C3-N2-C4: 109.5
N2-C4-C5: 113.8
C4-C5-C6: 125.9
C5-C6-C7: 127.5
C6-C7-C8: 118.9
C6-C7-C13: 121.9
C8-C7-C13: 119.2
C7-C8-C9: 119.9
C8-C9-C10: 120.7
C9-C10-C11: 119.9
C10-C11-N12: 120.6
C10-C11-C13: 119.4

**CC/C=N/OC(=O)COC(F)(F)F**

bond: length (Å)
C1-C2: 1.519
C2-C3: 1.492
C3=N4: 1.272
N4-O5: 1.422
O5-C6: 1.363
C6=O7: 1.190
C6-C8: 1.513
C8-O9: 1.421
O9-C10: 1.338
C10-F11: 1.339
C10-F12: 1.317
C10-F13: 1.339

angle: value (degrees)
C1-C2-C3: 114.5
C2-C3-N4: 120.2
C3-N4-O5: 109.2
N4-O5-C6: 112.7
O5-C6-O7: 119.0
O5-C6-C8: 115.7
O7-C6-C8: 125.3
C6-C8-O9: 106.3
C8-O9-C10: 114.1
O9-C10-F11: 112.5
O9-C10-F12: 108.4
O9-C10-F13: 112.5
F11-C10-F12: 108.4
F11-C10-F13: 106.4

**CCO[C@]1(C)CCCC[C@@H]1NC(=O)c1cc[nH]n1**

bond: length (Å)
C1-C2: 1.510
C2-O3: 1.414
O3-C4: 1.433
C4-C5: 1.522
C4-C6: 1.530
C6-C7: 1.522
C7-C8: 1.524
C8-C9: 1.524
C9-C10: 1.526
C10-N11: 1.445
N11-C12: 1.349
C12=O13: 1.223
C12-C14: 1.486
C14:C15: 1.408
C15:C16: 1.374
C16:N17: 1.355
N17:N18: 1.338
C10-C4: 1.537
N18:C14: 1.332

angle: value (degrees)
C1-C2-O3: 107.3
C2-O3-C4: 117.1
O3-C4-C5: 111.4
O3-C4-C6: 111.5
O3-C4-C10: 103.6
C5-C4-C6: 110.6
C5-C4-C10: 110.5
C6-C4-C10: 108.9
C4-C6-C7: 112.3
C6-C7-C8: 110.2
C7-C8-C9: 110.9
C8-C9-C10: 111.5
C9-C10-N11: 110.4
C9-C10-C4: 111.9